Electron affinities of radicals (calculated, isolated molecules, 298.15 K, ±0.5 kcal/mol)

radical,anion,electron affinity (kcal/mol)
CCN(C([NH])c1ccncn1)C1(N)CCOC1,CCN(C([NH-])c1ccncn1)C1(N)CCOC1,42.1
CCN(C(N)c1ccncn1)C1([NH])CCOC1,CCN(C(N)c1ccncn1)C1([NH-])CCOC1,42.2
[C]#Cc1cccc(OCC2CC2)c1,[C-]#Cc1cccc(OCC2CC2)c1,73.1
O=C[CH]Oc1cccc(O)c1,O=C[CH-]Oc1cccc(O)c1,47.2
[O]c1cccc(OCC=O)c1,O=CCOc1cccc([O-])c1,58.1
[O]CPCC(F)(F)F,[O-]CPCC(F)(F)F,56.2
COC(=O)[CH]C(=O)C(=O)C[N+](=O)[O-],COC(=O)[CH-]C(=O)C(=O)C[N+](=O)[O-],85.0
CC(C)C[N]C(=O)C(N)C(=O)O,CC(C)C[N-]C(=O)C(N)C(=O)O,87.1
CC(C)CNC(=O)[C](N)C(=O)O,CC(C)CNC(=O)[C-](N)C(=O)O,51.4
CC(C)CNC(=O)C(N)C([O])=O,CC(C)CNC(=O)C(N)C(=O)[O-],97.7
COCOC(=O)[N]CC(C)(C)C,COCOC(=O)[N-]CC(C)(C)C,66.7
[NH]C(N)C(=O)NCBr,[NH-]C(N)C(=O)NCBr,43.7